Conformers (calculated, isolated molecules, atoms numbered as in the SMILES, hydrogens last, from a machine-learned potential, ±0.4 kJ/mol):

**CP(C)[C@@H](NN)C(C)(C)[C@@]1(C#N)CCCOC1**

| conformer | shape | relative energy (kJ/mol) |
| --- | --- | --- |
| 1 | C1-P2-C4-N5 -38°; P2-C4-N5-N6 -149°; C4-N5-N6-H26 -27°; P2-C4-C7-C8 -155°; C4-C7-C10-C11 60°; C7 on C10 equatorial; C11 on C10 axial | 0.0 |
| 2 | C1-P2-C4-N5 -39°; P2-C4-N5-N6 -134°; C4-N5-N6-H26 -36°; P2-C4-C7-C8 63°; C4-C7-C10-C11 -45°; C7 on C10 equatorial; C11 on C10 axial | 4.2 |
| 3 | C1-P2-C4-N5 -46°; P2-C4-N5-N6 -106°; C4-N5-N6-H26 -83°; P2-C4-C7-C8 -74°; C4-C7-C10-C11 41° | 11.7 |
| 4 | C1-P2-C4-N5 57°; P2-C4-N5-N6 -150°; C4-N5-N6-H26 147°; P2-C4-C7-C8 -114°; C4-C7-C10-C11 180°; C7 on C10 equatorial; C11 on C10 axial | 14.0 |
| 5 | C1-P2-C4-N5 149°; P2-C4-N5-N6 -151°; C4-N5-N6-H26 -102°; P2-C4-C7-C8 156°; C4-C7-C10-C11 -70° | 15.3 |

**CP(C)[C@@H](NN)OC(=O)[C@@H]1CO[C@@H](N)SC1**

| conformer | shape | relative energy (kJ/mol) |
| --- | --- | --- |
| 1 | C1-P2-C4-N5 -92°; P2-C4-N5-N6 64°; C4-N5-N6-H25 -87°; P2-C4-O7-C8 160°; C4-O7-C8-O9 -1°; C8 on C10 equatorial; N14 on C13 equatorial | 0.0 |
| 2 | C1-P2-C4-N5 -167°; P2-C4-N5-N6 -176°; C4-N5-N6-H25 -35°; P2-C4-O7-C8 103°; C4-O7-C8-O9 -2°; C8 on C10 equatorial; N14 on C13 equatorial | 0.5 |
| 3 | C1-P2-C4-N5 178°; P2-C4-N5-N6 179°; C4-N5-N6-H25 -35°; P2-C4-O7-C8 106°; C4-O7-C8-O9 2° | 1.1 |
| 4 | C1-P2-C4-N5 81°; P2-C4-N5-N6 -179°; C4-N5-N6-H25 154°; P2-C4-O7-C8 108°; C4-O7-C8-O9 -9° | 11.1 |
| 5 | C1-P2-C4-N5 78°; P2-C4-N5-N6 -149°; C4-N5-N6-H25 -146°; P2-C4-O7-C8 108°; C4-O7-C8-O9 -8° | 18.8 |

**CP(C)[C@@H](NN)OC(=O)[C@H]1CO[C@@H](N)SC1**

| conformer | shape | relative energy (kJ/mol) |
| --- | --- | --- |
| 1 | C1-P2-C4-N5 179°; P2-C4-N5-N6 179°; C4-N5-N6-H25 -35°; P2-C4-O7-C8 106°; C4-O7-C8-O9 2° | 0.0 |
| 2 | C1-P2-C4-N5 78°; P2-C4-N5-N6 -177°; C4-N5-N6-H25 154°; P2-C4-O7-C8 109°; C4-O7-C8-O9 -6° | 7.4 |
| 3 | C1-P2-C4-N5 29°; P2-C4-N5-N6 64°; C4-N5-N6-H25 -159°; P2-C4-O7-C8 157°; C4-O7-C8-O9 3°; C8 on C10 equatorial; N14 on C13 axial | 11.2 |
| 4 | C1-P2-C4-N5 57°; P2-C4-N5-N6 -168°; C4-N5-N6-H25 26°; P2-C4-O7-C8 133°; C4-O7-C8-O9 1°; C8 on C10 equatorial; N14 on C13 axial | 17.2 |
| 5 | C1-P2-C4-N5 66°; P2-C4-N5-N6 -176°; C4-N5-N6-H25 -85°; P2-C4-O7-C8 90°; C4-O7-C8-O9 -5° | 19.0 |